Calculated reaction enthalpies from bond strengths (gas phase, 298.15 K, bond dissociation enthalpies in kcal/mol, ±0.6 kcal/mol)

CC(C)CC(=O)CCc1ccccc1 + Br (hydrogen bromide) -> BrCc1ccccc1 + CC(=O)CC(C)C
Broken: C-C in CC(C)CC(=O)CCc1ccccc1 72.9, Br-H in Br (hydrogen bromide) 87.2
Formed: C-Br in BrCc1ccccc1 58.5, C-H in CC(=O)CC(C)C 96.4
ΔH = 160.1 - 154.9 = 5.2 kcal/mol